Bonds broken and formed, calculated (gas phase, 298.15 K, bond dissociation enthalpies in kJ/mol, ±2 kJ/mol)

C#CCN=CCF + ClCl → Cl + C#CC(Cl)N=CCF; broken H-C in C#CCN=CCF 333.7, Cl-Cl in ClCl 242.0; formed H-Cl in Cl 431.1, C-Cl in C#CC(Cl)N=CCF 261.5; ΔH 575.7 - 692.6 = -116.9 kJ/mol

CS(=O)(=O)c1nccc(C(N)=O)n1 + [H][H] → NC=O + CS(=O)(=O)c1ncccn1; broken C-C in CS(=O)(=O)c1nccc(C(N)=O)n1 418.9, H-H in [H][H] 435.4; formed C-H in NC=O 392.6, C-H in CS(=O)(=O)c1ncccn1 451.4; ΔH 854.3 - 844.0 = 10.3 kJ/mol

ON=CCNC1CCC1 + S → ON=CCS + NC1CCC1; broken C-N in ON=CCNC1CCC1 283.9, S-H in S 380.5; formed C-S in ON=CCS 251.1, N-H in NC1CCC1 417.5; ΔH 664.4 - 668.6 = -4.2 kJ/mol